Bonds broken and formed (computed, gas phase, 298.15 K, bond dissociation enthalpies in kcal/mol, ±0.6 kcal/mol)

O=C(O)c1cnccc1[N+](=O)[O-] + N → Nc1cncc(C(=O)O)c1[N+](=O)[O-] + [H][H]: ΔH 9.6 kcal/mol
  broken: C-H in O=C(O)c1cnccc1[N+](=O)[O-] 116.2, N-H in N 107.2
  formed: C-N in Nc1cncc(C(=O)O)c1[N+](=O)[O-] 109.7, H-H in [H][H] 104.1